Computed bond lengths and angles of CN(C[N+](=O)[O-])C(=O)CO (gas phase, atoms numbered as in the SMILES, hydrogens last)

| bond | length (Å) |
| --- | --- |
| C1-N2 | 1.455 |
| N2-C3 | 1.411 |
| C3-N4 | 1.527 |
| N4=O5 | 1.217 |
| N4-O6 | 1.217 |
| N2-C7 | 1.371 |
| C7=O8 | 1.218 |
| C7-C9 | 1.516 |
| C9-O10 | 1.395 |

| angle | value (degrees) |
| --- | --- |
| C1-N2-C3 | 118.2 |
| C1-N2-C7 | 122.0 |
| C3-N2-C7 | 116.6 |
| N2-C3-N4 | 112.3 |
| C3-N4-O5 | 118.3 |
| C3-N4-O6 | 115.2 |
| O5-N4-O6 | 126.5 |
| N2-C7-O8 | 122.2 |
| N2-C7-C9 | 117.9 |
| O8-C7-C9 | 119.9 |
| C7-C9-O10 | 109.9 |